Geometry and vibrations, calculated (gas phase, Å, at the energy minimum)

**C[Si](C)(C)/C=C\c1cccc(OC(F)(F)F)c1, C12H15F3OSi**

32
C[Si](C)(C)/C=C\c1cccc(OC(F)(F)F)c1
C 0.545 -0.982 -1.567
Si -1.043 -0.035 -1.826
C -0.702 1.788 -2.062
C -1.881 -0.681 -3.368
C -2.282 -0.346 -0.450
C -2.102 -0.625 0.852
C -0.821 -0.571 1.580
C -0.444 -1.619 2.424
C 0.764 -1.583 3.108
C 1.611 -0.487 2.982
C 1.217 0.556 2.163
O 2.020 1.705 2.105
C 2.904 1.756 1.092
F 2.310 1.760 -0.105
F 3.751 0.726 1.099
F 3.597 2.872 1.216
C 0.020 0.537 1.468
H 0.335 -2.025 -1.326
H 1.161 -0.570 -0.770
H 1.132 -0.963 -2.487
H -0.160 2.227 -1.225
H -0.094 1.936 -2.957
H -1.630 2.346 -2.195
H -2.084 -1.749 -3.285
H -2.830 -0.173 -3.544
H -1.253 -0.527 -4.247
H -3.315 -0.421 -0.788
H -2.954 -0.934 1.452
H -1.100 -2.472 2.533
H 1.047 -2.406 3.749
H 2.549 -0.428 3.513
H -0.267 1.387 0.866

Harmonic vibrations (cm^-1): 18, 26, 44, 60, 70, 100, 109, 132, 147, 158, 174, 198, 207, 220, 231, 259, 262, 339, 346, 406, 456, 472, 488, 513, 550, 585, 631, 641, 651, 679, 681, 691, 702, 706, 712, 745, 764, 783, 789, 828, 865, 866, 878, 892, 919, 931, 990, 996, 1011, 1019, 1101, 1154, 1179, 1202, 1215, 1258, 1266, 1288, 1290, 1297, 1302, 1309, 1337, 1400, 1456, 1459, 1460, 1468, 1471, 1472, 1477, 1518, 1624, 1640, 1659, 3026, 3029, 3030, 3094, 3106, 3106, 3109, 3111, 3122, 3126, 3136, 3184, 3202, 3214, 3220
Zero-point energy: 6.637 eV
Entropy at 298.15 K (vibrations below 60 cm^-1 counted as 60): 584.8 J/(mol K)
Rotational constants (GHz): 0.578, 0.308, 0.230

**C=Cc1n[nH]c2c1[C@@H](CO)[C@@H](CC)C2, C11H16N2O**

30
C=Cc1n[nH]c2c1[C@@H](CO)[C@@H](CC)C2
C 3.663 -0.316 1.433
C 2.776 -0.940 2.215
C 1.335 -0.897 2.025
N 0.546 -1.505 2.922
N -0.718 -1.296 2.490
C -0.747 -0.570 1.355
C 0.546 -0.283 1.018
C 0.602 0.434 -0.300
C 1.088 -0.493 -1.413
O 0.307 -1.672 -1.521
C -0.884 0.906 -0.454
C -1.369 1.082 -1.884
C -2.768 1.680 -1.952
C -1.762 -0.066 0.387
H 4.722 -0.386 1.629
H 3.351 0.283 0.588
H 3.111 -1.526 3.061
H -1.477 -1.666 3.029
H 1.262 1.306 -0.289
H 1.019 0.002 -2.379
H 2.139 -0.745 -1.240
H 0.366 -2.128 -0.677
H -0.939 1.878 0.047
H -0.672 1.732 -2.421
H -1.353 0.114 -2.388
H -3.499 1.029 -1.472
H -2.804 2.648 -1.449
H -3.084 1.826 -2.983
H -2.604 0.444 0.854
H -2.154 -0.875 -0.234

Harmonic vibrations (cm^-1): 63, 82, 104, 121, 127, 144, 174, 205, 239, 264, 296, 323, 332, 363, 417, 448, 495, 501, 532, 620, 637, 659, 688, 765, 772, 797, 802, 838, 920, 931, 950, 975, 985, 1023, 1026, 1043, 1071, 1088, 1105, 1137, 1150, 1172, 1187, 1202, 1216, 1257, 1286, 1302, 1306, 1312, 1333, 1357, 1367, 1393, 1398, 1404, 1417, 1425, 1451, 1488, 1498, 1509, 1513, 1515, 1519, 1550, 1610, 1685, 3017, 3020, 3028, 3034, 3040, 3041, 3077, 3094, 3105, 3108, 3116, 3155, 3181, 3248, 3686, 3808
Zero-point energy: 7.045 eV
Entropy at 298.15 K (vibrations below 60 cm^-1 counted as 60): 479.2 J/(mol K)
Rotational constants (GHz): 1.174, 0.501, 0.414

**C=Cc1n[nH]c2c1[C@@H](CO)[C@H](CC)C2, C11H16N2O**

30
C=Cc1n[nH]c2c1[C@@H](CO)[C@H](CC)C2
C 3.319 0.388 1.284
C 3.363 -0.242 0.106
C 2.197 -0.555 -0.705
N 2.361 -1.267 -1.828
N 1.121 -1.410 -2.348
C 0.185 -0.812 -1.584
C 0.824 -0.250 -0.517
C -0.141 0.506 0.347
C 0.025 2.017 0.205
O -0.134 2.447 -1.137
C -1.527 0.014 -0.190
C -2.149 -1.023 0.741
C -2.601 -0.445 2.075
C -1.287 -0.589 -1.609
H 4.222 0.587 1.842
H 2.384 0.711 1.719
H 4.310 -0.566 -0.307
H 1.013 -1.925 -3.201
H -0.035 0.257 1.407
H -0.750 2.528 0.776
H 0.998 2.328 0.596
H 0.549 2.012 -1.655
H -2.206 0.866 -0.268
H -3.012 -1.468 0.239
H -1.431 -1.833 0.901
H -3.339 0.342 1.920
H -3.056 -1.211 2.701
H -1.771 -0.015 2.635
H -1.572 0.113 -2.393
H -1.861 -1.506 -1.751

Harmonic vibrations (cm^-1): 40, 79, 85, 107, 124, 141, 160, 214, 232, 254, 290, 313, 346, 365, 388, 440, 491, 537, 575, 597, 636, 661, 682, 766, 772, 796, 827, 855, 905, 920, 956, 974, 996, 1023, 1025, 1042, 1074, 1090, 1105, 1124, 1139, 1140, 1202, 1212, 1224, 1249, 1268, 1287, 1307, 1312, 1329, 1359, 1364, 1385, 1397, 1402, 1419, 1423, 1452, 1489, 1495, 1508, 1511, 1513, 1515, 1551, 1616, 1685, 3017, 3018, 3036, 3044, 3045, 3050, 3066, 3089, 3093, 3109, 3117, 3154, 3181, 3247, 3687, 3808
Zero-point energy: 7.037 eV
Entropy at 298.15 K (vibrations below 60 cm^-1 counted as 60): 483.9 J/(mol K)
Rotational constants (GHz): 0.915, 0.542, 0.482